Reaction energies, computed (gas phase, 298.15 K, ±0.8 kcal/mol):

{"reaction": "NC(C(=O)NCC(=O)O)C1CC1 + ClCl (chlorine) = NC(Cl)(C(=O)NCC(=O)O)C1CC1 + Cl (hydrogen chloride)", "delta_h_kcal_per_mol": -33.6, "delta_g_kcal_per_mol": -32.5}
{"reaction": "NC(C(=O)NCC(=O)O)C1CC1 + [H][H] (hydrogen) = CC(C)C(N)C(=O)NCC(=O)O", "delta_h_kcal_per_mol": -37.9, "delta_g_kcal_per_mol": -28.9}
{"reaction": "NC(C(=O)NCC(=O)O)C1CC1 = CNC(=O)C(N)C1CC1 + O=C=O (carbon dioxide)", "delta_h_kcal_per_mol": -6.1, "delta_g_kcal_per_mol": -17.6}
{"reaction": "NC(C(=O)NCC(=O)O)C1CC1 + O (water) = NC(C(=O)O)C1CC1 + NCC(=O)O (glycine)", "delta_h_kcal_per_mol": 7.6, "delta_g_kcal_per_mol": 5.7}
{"reaction": "NC(C(=O)NCC(=O)O)C1CC1 + C (methane) = CCNC(=O)C(N)C1CC1 + O=CO (formic acid)", "delta_h_kcal_per_mol": 8.4, "delta_g_kcal_per_mol": 6.1}
{"reaction": "NC(C(=O)NCC(=O)O)C1CC1 + CO (methanol) = COC(=O)CNC(=O)C(N)C1CC1 + O (water)", "delta_h_kcal_per_mol": -5.1, "delta_g_kcal_per_mol": -3.7}
{"reaction": "NC(C(=O)NCC(=O)O)C1CC1 + C (methane) = CC(N)C1CC1 + O=CNCC(=O)O", "delta_h_kcal_per_mol": 9.3, "delta_g_kcal_per_mol": 6.7}
{"reaction": "NC(C(=O)NCC(=O)O)C1CC1 + [H][H] (hydrogen) = CCCC(N)C(=O)NCC(=O)O", "delta_h_kcal_per_mol": -35.8, "delta_g_kcal_per_mol": -27.9}
{"reaction": "C=COC(=O)Cc1ccc(Cl)cc1 + Cl (hydrogen chloride) = O=C(Cc1ccc(Cl)cc1)OCCCl", "delta_h_kcal_per_mol": -14.3, "delta_g_kcal_per_mol": -2.9}
{"reaction": "C=COC(=O)Cc1ccc(Cl)cc1 + [H][H] (hydrogen) = CCOC(=O)Cc1ccc(Cl)cc1", "delta_h_kcal_per_mol": -31.2, "delta_g_kcal_per_mol": -22.2}
{"reaction": "C=COC(=O)Cc1ccc(Cl)cc1 + BrBr (bromine) = O=C(Cc1ccc(Cl)cc1)OC(Br)CBr", "delta_h_kcal_per_mol": -28.0, "delta_g_kcal_per_mol": -15.4}
{"reaction": "C=COC(=O)Cc1ccc(Cl)cc1 + ClCl (chlorine) = C=COC(=O)C(Cl)c1ccc(Cl)cc1 + Cl (hydrogen chloride)", "delta_h_kcal_per_mol": -24.8, "delta_g_kcal_per_mol": -24.2}
{"reaction": "C=COC(=O)Cc1ccc(Cl)cc1 + O (water) = O=C(Cc1ccc(Cl)cc1)OCCO", "delta_h_kcal_per_mol": -9.2, "delta_g_kcal_per_mol": 2.8}
{"reaction": "C=COC(=O)Cc1ccc(Cl)cc1 + O[N+](=O)[O-] (nitric acid) = C=COC(=O)Cc1ccc(Cl)cc1[N+](=O)[O-] + O (water)", "delta_h_kcal_per_mol": -27.7, "delta_g_kcal_per_mol": -25.6}
{"reaction": "C=COC(=O)Cc1ccc(Cl)cc1 + Br (hydrogen bromide) = CC(Br)OC(=O)Cc1ccc(Cl)cc1", "delta_h_kcal_per_mol": -18.9, "delta_g_kcal_per_mol": -7.3}
{"reaction": "C=COC(=O)Cc1ccc(Cl)cc1 + O (water) = C=CO (vinyl alcohol) + O=C(O)Cc1ccc(Cl)cc1", "delta_h_kcal_per_mol": 0.2, "delta_g_kcal_per_mol": -1.0}